Calculated reaction energies (gas phase, 298.15 K, from a machine-learned potential, ±4 kJ/mol)

| reaction | type | heat of reaction (kJ/mol) | ΔG (kJ/mol) |
| --- | --- | --- | --- |
| CC(C)(C)c1ccc(S)nc1 + O[N+](=O)[O-] (nitric acid) -> CC(C)(C)c1cnc(S)cc1[N+](=O)[O-] + O (water) | nitration of the aromatic ring with nitric acid | -92 | -86 |
| CC(C)(C)c1ccc(S)nc1 + ClCl (chlorine) -> CC(C)(CCl)c1ccc(S)nc1 + Cl (hydrogen chloride) | chlorination of a saturated carbon | -117 | -115 |
| CC(C)(C)c1ccc(S)nc1 + O[N+](=O)[O-] (nitric acid) -> CC(C)(C)c1ccc(S)nc1[N+](=O)[O-] + O (water) | nitration of the aromatic ring with nitric acid | -101 | -94 |
| CC(C)(C)c1ccc(S)nc1 + C (methane) -> CC(C)C (isobutane) + Cc1ccc(S)nc1 | exchange of groups with methane | 13 | 2 |
| CC(C)(C)c1ccc(S)nc1 + ClCl (chlorine) -> CC(C)(C)c1cnc(S)c(Cl)c1 + Cl (hydrogen chloride) | chlorination of the aromatic ring | -120 | -117 |
| CC(C)(C)c1ccc(S)nc1 + ClCl (chlorine) -> CC(C)(C)c1ccc(S)nc1Cl + Cl (hydrogen chloride) | chlorination of the aromatic ring | -115 | -111 |
| CC(C)c1ccc(-c2ccccc2)cn1 + O[N+](=O)[O-] (nitric acid) -> CC(C)c1ncc(-c2ccccc2)cc1[N+](=O)[O-] + O (water) | nitration of the aromatic ring with nitric acid | -110 | -103 |
| CC(C)c1ccc(-c2ccccc2)cn1 + ClCl (chlorine) -> CC(C)c1ncc(-c2ccccc2)cc1Cl + Cl (hydrogen chloride) | chlorination of the aromatic ring | -119 | -116 |
| CC(C)c1ccc(-c2ccccc2)cn1 + ClCl (chlorine) -> CC(C)c1ccc(-c2cccc(Cl)c2)cn1 + Cl (hydrogen chloride) | chlorination of the aromatic ring | -123 | -120 |
| CC(C)c1ccc(-c2ccccc2)cn1 + ClCl (chlorine) -> CC(C)(Cl)c1ccc(-c2ccccc2)cn1 + Cl (hydrogen chloride) | chlorination of a saturated carbon | -130 | -125 |
| CC(C)c1ccc(-c2ccccc2)cn1 + ClCl (chlorine) -> CC(CCl)c1ccc(-c2ccccc2)cn1 + Cl (hydrogen chloride) | chlorination of a saturated carbon | -123 | -119 |
| CC(C)c1ccc(-c2ccccc2)cn1 + O[N+](=O)[O-] (nitric acid) -> CC(C)c1ccc(-c2ccccc2)c([N+](=O)[O-])n1 + O (water) | nitration of the aromatic ring with nitric acid | -112 | -106 |
| CC(C)c1ccc(-c2ccccc2)cn1 + C (methane) -> CC (ethane) + CCc1ccc(-c2ccccc2)cn1 | exchange of groups with methane | 18 | 13 |
| CC(C)c1ccc(-c2ccccc2)nc1 + C (methane) -> CCC (propane) + Cc1ccc(-c2ccccc2)nc1 | exchange of groups with methane | 17 | 6 |
| CC(C)c1ccc(-c2ccccc2)nc1 + ClCl (chlorine) -> CC(C)c1ccc(-c2ccc(Cl)cc2)nc1 + Cl (hydrogen chloride) | chlorination of the aromatic ring | -124 | -122 |
| CC(C)c1ccc(-c2ccccc2)nc1 + ClCl (chlorine) -> CC(C)(Cl)c1ccc(-c2ccccc2)nc1 + Cl (hydrogen chloride) | chlorination of a saturated carbon | -129 | -124 |
| CC(C)c1ccc(-c2ccccc2)nc1 + O[N+](=O)[O-] (nitric acid) -> CC(C)c1ccc(-c2cccc([N+](=O)[O-])c2)nc1 + O (water) | nitration of the aromatic ring with nitric acid | -131 | -124 |
| CC(C)c1ccc(-c2ccccc2)nc1 + O[N+](=O)[O-] (nitric acid) -> CC(C)c1ccc(-c2ccccc2)nc1[N+](=O)[O-] + O (water) | nitration of the aromatic ring with nitric acid | -117 | -111 |
| CC(C)c1ccc(-c2ccccc2)nc1 + ClCl (chlorine) -> CC(C)c1cnc(-c2ccccc2)cc1Cl + Cl (hydrogen chloride) | chlorination of the aromatic ring | -123 | -119 |
| CC(C)c1ccc(-c2ccccc2)nc1 + C (methane) -> CC (ethane) + CCc1ccc(-c2ccccc2)nc1 | exchange of groups with methane | 17 | 11 |
| CC(C)c1ccc(-c2ccccc2)nc1 + ClCl (chlorine) -> CC(CCl)c1ccc(-c2ccccc2)nc1 + Cl (hydrogen chloride) | chlorination of a saturated carbon | -119 | -116 |